**Calculated bonds broken and formed (isolated molecules, 298.15 K, bond dissociation enthalpies in kcal/mol, ±0.6 kcal/mol)**

CC(=O)C(=O)Cc1ccc(C(F)(F)F)cc1 + C -> CC(=O)C(=O)Cc1ccc(C)cc1 + FC(F)F: ΔH 5.2 kcal/mol
  broken: C-C in CC(=O)C(=O)Cc1ccc(C(F)(F)F)cc1 110.6, C-H in C 104.7
  formed: C-C in CC(=O)C(=O)Cc1ccc(C)cc1 103.5, C-H in FC(F)F 106.6